Proton affinities of NC(=O)c1ccc(C(F)(F)F)cn1 (calculated, isolated molecules, 298.15 K, machine-learned potential, ±0.6 kcal/mol):

| ion formed | atom | proton affinity (kcal/mol) |
| --- | --- | --- |
| NC(=O)c1ccc(C(F)(F)F)c[nH+]1 | N | 211.6 |
| NC(=[OH+])c1ccc(C(F)(F)F)cn1 | O | 207.5 |